## Conformers (computed, isolated molecules, atoms numbered as in the SMILES, hydrogens last, ±0.4 kJ/mol)

### Sc1ccc2ccc(Cc3ccccc3)nc2c1

| conformer | shape | relative energy (kJ/mol) |
| --- | --- | --- |
| 1 | H19-S1-C2-C3 -180°; C7-C8-C9-C10 -67°; C8-C9-C10-C11 -63° | 0.0 |
| 2 | H19-S1-C2-C3 -179°; C7-C8-C9-C10 71°; C8-C9-C10-C11 -117° | 0.0 |
| 3 | H19-S1-C2-C3 -2°; C7-C8-C9-C10 67°; C8-C9-C10-C11 -117° | 1.2 |
| 4 | H19-S1-C2-C3 3°; C7-C8-C9-C10 58°; C8-C9-C10-C11 -119° | 1.4 |

### C#C[C@H]1[C@H](C)C[C@@H]1NC(=O)[C@@H]1CCOC[C@@H]2S[C@@H]2C1

| conformer | shape | relative energy (kJ/mol) |
| --- | --- | --- |
| 1 | C6-C7-N8-C9 -53°; C7-N8-C9-O10 0°; N8-C9-C11-C12 -95° | 0.0 |
| 2 | C6-C7-N8-C9 -56°; C7-N8-C9-O10 3°; N8-C9-C11-C12 -152° | 1.2 |
| 3 | C6-C7-N8-C9 73°; C7-N8-C9-O10 2°; N8-C9-C11-C12 -162° | 5.1 |
| 4 | C6-C7-N8-C9 170°; C7-N8-C9-O10 -178°; N8-C9-C11-C12 -134° | 6.8 |
| 5 | C6-C7-N8-C9 132°; C7-N8-C9-O10 -178°; N8-C9-C11-C12 -158° | 7.7 |

### C#C[C@H]1[C@H](NC(=O)[C@H]2CCOC[C@@H]3S[C@H]3C2)C[C@H]1C

| conformer | shape | relative energy (kJ/mol) |
| --- | --- | --- |
| 1 | C3-C4-N5-C6 74°; C4-N5-C6-O7 -1°; N5-C6-C8-C9 104° | 0.0 |
| 2 | C3-C4-N5-C6 -51°; C4-N5-C6-O7 -7°; N5-C6-C8-C9 147° | 1.1 |
| 3 | C3-C4-N5-C6 -171°; C4-N5-C6-O7 4°; N5-C6-C8-C9 115° | 2.7 |
| 4 | C3-C4-N5-C6 -53°; C4-N5-C6-O7 -2°; N5-C6-C8-C9 -61° | 7.2 |

### COc1ccc(C/C=N\O)cc1

| conformer | shape | relative energy (kJ/mol) |
| --- | --- | --- |
| 1 | C1-O2-C3-C4 179°; C5-C6-C7-C8 -64°; C6-C7-C8-N9 102°; C8-N9-O10-H21 178° | 0.0 |
| 2 | C1-O2-C3-C4 179°; C5-C6-C7-C8 -80°; C6-C7-C8-N9 178°; C8-N9-O10-H21 -179° | 0.0 |
| 3 | C1-O2-C3-C4 -180°; C5-C6-C7-C8 -112°; C6-C7-C8-N9 -102°; C8-N9-O10-H21 -177° | 0.4 |
| 4 | C1-O2-C3-C4 180°; C5-C6-C7-C8 101°; C6-C7-C8-N9 100°; C8-N9-O10-H21 178° | 0.6 |